# Bond lengths and angles, calculated (isolated molecules, atoms numbered as in the SMILES, hydrogens last)

## CC(=O)[C@H]1CCC=C[C@@H]1P(C)C

{"bond": "C1-C2", "length_angstrom": 1.503}
{"bond": "C2=O3", "length_angstrom": 1.212}
{"bond": "C2-C4", "length_angstrom": 1.520}
{"bond": "C4-C5", "length_angstrom": 1.533}
{"bond": "C5-C6", "length_angstrom": 1.522}
{"bond": "C6-C7", "length_angstrom": 1.500}
{"bond": "C7=C8", "length_angstrom": 1.336}
{"bond": "C8-C9", "length_angstrom": 1.497}
{"bond": "C9-P10", "length_angstrom": 1.865}
{"bond": "P10-C11", "length_angstrom": 1.838}
{"bond": "P10-C12", "length_angstrom": 1.835}
{"bond": "C9-C4", "length_angstrom": 1.532}

{"angle": "C1-C2-O3", "value_degrees": 122.2}
{"angle": "C1-C2-C4", "value_degrees": 116.9}
{"angle": "O3-C2-C4", "value_degrees": 120.9}
{"angle": "C2-C4-C5", "value_degrees": 108.5}
{"angle": "C2-C4-C9", "value_degrees": 110.9}
{"angle": "C5-C4-C9", "value_degrees": 110.9}
{"angle": "C4-C5-C6", "value_degrees": 110.6}
{"angle": "C5-C6-C7", "value_degrees": 111.1}
{"angle": "C6-C7-C8", "value_degrees": 123.1}
{"angle": "C7-C8-C9", "value_degrees": 124.1}
{"angle": "C8-C9-P10", "value_degrees": 114.7}
{"angle": "C8-C9-C4", "value_degrees": 112.2}
{"angle": "P10-C9-C4", "value_degrees": 108.0}
{"angle": "C9-P10-C11", "value_degrees": 101.5}

## NC/C(=C/[C@H]1CC[C@@H](Br)C1)c1cc(NN)c2c[nH]cc2c1C=O

{"bond": "N1-C2", "length_angstrom": 1.462}
{"bond": "C2-C3", "length_angstrom": 1.511}
{"bond": "C3=C4", "length_angstrom": 1.338}
{"bond": "C4-C5", "length_angstrom": 1.493}
{"bond": "C5-C6", "length_angstrom": 1.548}
{"bond": "C6-C7", "length_angstrom": 1.547}
{"bond": "C7-C8", "length_angstrom": 1.527}
{"bond": "C8-Br9", "length_angstrom": 1.947}
{"bond": "C8-C10", "length_angstrom": 1.516}
{"bond": "C3-C11", "length_angstrom": 1.493}
{"bond": "C11:C12", "length_angstrom": 1.424}
{"bond": "C12:C13", "length_angstrom": 1.376}
{"bond": "C13-N14", "length_angstrom": 1.385}
{"bond": "N14-N15", "length_angstrom": 1.408}
{"bond": "C13:C16", "length_angstrom": 1.426}
{"bond": "C16:C17", "length_angstrom": 1.388}
{"bond": "C17:N18", "length_angstrom": 1.362}
{"bond": "N18:C19", "length_angstrom": 1.364}
{"bond": "C19:C20", "length_angstrom": 1.386}
{"bond": "C20:C21", "length_angstrom": 1.430}
{"bond": "C21-C22", "length_angstrom": 1.459}
{"bond": "C22=O23", "length_angstrom": 1.219}
{"bond": "C10-C5", "length_angstrom": 1.534}
{"bond": "C21:C11", "length_angstrom": 1.385}
{"bond": "C20:C16", "length_angstrom": 1.434}

{"angle": "N1-C2-C3", "value_degrees": 115.2}
{"angle": "C2-C3-C4", "value_degrees": 121.7}
{"angle": "C2-C3-C11", "value_degrees": 116.5}
{"angle": "C4-C3-C11", "value_degrees": 121.8}
{"angle": "C3-C4-C5", "value_degrees": 125.7}
{"angle": "C4-C5-C6", "value_degrees": 113.6}
{"angle": "C4-C5-C10", "value_degrees": 113.9}
{"angle": "C6-C5-C10", "value_degrees": 103.4}
{"angle": "C5-C6-C7", "value_degrees": 106.2}
{"angle": "C6-C7-C8", "value_degrees": 104.3}
{"angle": "C7-C8-Br9", "value_degrees": 112.9}
{"angle": "C7-C8-C10", "value_degrees": 104.5}
{"angle": "Br9-C8-C10", "value_degrees": 113.3}
{"angle": "C8-C10-C5", "value_degrees": 101.3}

## CCCC(=O)N(B(O)O)[C@]1(OCC)CC[C@](Br)(NC(C)=O)C1

{"bond": "C1-C2", "length_angstrom": 1.522}
{"bond": "C2-C3", "length_angstrom": 1.525}
{"bond": "C3-C4", "length_angstrom": 1.511}
{"bond": "C4=O5", "length_angstrom": 1.216}
{"bond": "C4-N6", "length_angstrom": 1.413}
{"bond": "N6-B7", "length_angstrom": 1.467}
{"bond": "B7-O8", "length_angstrom": 1.360}
{"bond": "B7-O9", "length_angstrom": 1.363}
{"bond": "N6-C10", "length_angstrom": 1.480}
{"bond": "C10-O11", "length_angstrom": 1.419}
{"bond": "O11-C12", "length_angstrom": 1.436}
{"bond": "C12-C13", "length_angstrom": 1.513}
{"bond": "C10-C14", "length_angstrom": 1.538}
{"bond": "C14-C15", "length_angstrom": 1.523}
{"bond": "C15-C16", "length_angstrom": 1.547}
{"bond": "C16-Br17", "length_angstrom": 2.020}
{"bond": "C16-N18", "length_angstrom": 1.419}
{"bond": "N18-C19", "length_angstrom": 1.386}
{"bond": "C19-C20", "length_angstrom": 1.501}
{"bond": "C19=O21", "length_angstrom": 1.216}
{"bond": "C16-C22", "length_angstrom": 1.533}
{"bond": "C22-C10", "length_angstrom": 1.540}

{"angle": "C1-C2-C3", "value_degrees": 112.4}
{"angle": "C2-C3-C4", "value_degrees": 112.0}
{"angle": "C3-C4-O5", "value_degrees": 120.4}
{"angle": "C3-C4-N6", "value_degrees": 118.5}
{"angle": "O5-C4-N6", "value_degrees": 121.1}
{"angle": "C4-N6-B7", "value_degrees": 121.2}
{"angle": "C4-N6-C10", "value_degrees": 119.9}
{"angle": "B7-N6-C10", "value_degrees": 116.1}
{"angle": "N6-B7-O8", "value_degrees": 121.0}
{"angle": "N6-B7-O9", "value_degrees": 121.0}
{"angle": "O8-B7-O9", "value_degrees": 118.0}
{"angle": "N6-C10-O11", "value_degrees": 112.3}
{"angle": "N6-C10-C14", "value_degrees": 108.7}
{"angle": "N6-C10-C22", "value_degrees": 114.9}

## CN(C)COC(=O)[C@H](O)Br

{"bond": "C1-N2", "length_angstrom": 1.454}
{"bond": "N2-C3", "length_angstrom": 1.453}
{"bond": "N2-C4", "length_angstrom": 1.400}
{"bond": "C4-O5", "length_angstrom": 1.487}
{"bond": "O5-C6", "length_angstrom": 1.316}
{"bond": "C6=O7", "length_angstrom": 1.209}
{"bond": "C6-C8", "length_angstrom": 1.517}
{"bond": "C8-O9", "length_angstrom": 1.359}
{"bond": "C8-Br10", "length_angstrom": 1.991}

{"angle": "C1-N2-C3", "value_degrees": 112.5}
{"angle": "C1-N2-C4", "value_degrees": 113.9}
{"angle": "C3-N2-C4", "value_degrees": 114.1}
{"angle": "N2-C4-O5", "value_degrees": 110.2}
{"angle": "C4-O5-C6", "value_degrees": 115.0}
{"angle": "O5-C6-O7", "value_degrees": 126.2}
{"angle": "O5-C6-C8", "value_degrees": 113.2}
{"angle": "O7-C6-C8", "value_degrees": 120.6}
{"angle": "C6-C8-O9", "value_degrees": 111.1}
{"angle": "C6-C8-Br10", "value_degrees": 104.6}
{"angle": "O9-C8-Br10", "value_degrees": 112.4}